Proton affinities, calculated (gas phase, 298.15 K, from a machine-learned potential, ±1.9 kJ/mol)

COOC(=O)CC=O

ion formed,atom,proton affinity (kJ/mol)
COOC(=[OH+])CC=O,O,835.1

COOC(=O)CCCO

ion formed,atom,proton affinity (kJ/mol)
COOC(=[OH+])CCCO,O,888.5

COOC(=O)CCN

ion formed,atom,proton affinity (kJ/mol)
COOC(=O)CC[NH3+],N,933.0

COOC(=O)CF

ion formed,atom,proton affinity (kJ/mol)
COOC(=[OH+])CF,O,794.0
CO[OH+]C(=O)CF,O,703.2

COOC(=O)CN

ion formed,atom,proton affinity (kJ/mol)
COOC(=O)C[NH3+],N,890.3
COOC(=[OH+])CN,O,857.4

COOC(=O)CS

ion formed,atom,proton affinity (kJ/mol)
COOC(=[OH+])CS,O,819.0
COOC(=O)C[SH2+],S,780.7

COOC(=O)CS(C)=O

ion formed,atom,proton affinity (kJ/mol)
COOC(=O)CS(C)=[OH+],O,881.8

COOC(=O)CSC

ion formed,atom,proton affinity (kJ/mol)
COOC(=[OH+])CSC,O,831.5
COOC(=O)C[SH+]C,S,827.5

peroxyacetyl nitrate, CC(=O)OO[N+](=O)[O-]

ion formed,atom,proton affinity (kJ/mol)
CC(=[OH+])OO[N+](=O)[O-],O,762.0

NCC(=O)OO[N+](=O)[O-]

ion formed,atom,proton affinity (kJ/mol)
[NH3+]CC(=O)OO[N+](=O)[O-],N,854.8

O=C(CS)OO[N+](=O)[O-]

ion formed,atom,proton affinity (kJ/mol)
O=[N+]([O-])OOC(=[OH+])CS,O,762.8
O=C(C[SH2+])OO[N+](=O)[O-],S,746.5